# Calculated conformers (isolated molecules, atoms numbered as in the SMILES, hydrogens last, ±0.4 kJ/mol)

## O=C(O)NC(F)(F)F

conformer: shape | ΔE (kJ/mol)
- 1: O1-C2-O3-H9 0°; O1-C2-N4-C5 5°; C2-N4-C5-F6 58° | 0.00
- 2: O1-C2-O3-H9 0°; O1-C2-N4-C5 177°; C2-N4-C5-F6 62° | 1.55
- 3: O1-C2-O3-H9 -165°; O1-C2-N4-C5 -6°; C2-N4-C5-F6 64° | 31.64

## COC(=O)CC(C)(C)c1ncsn1

- 1: C1-O2-C3-O4 1°; O2-C3-C5-C6 -169°; C3-C5-C6-C7 -175°; C5-C6-C9-N10 -41° | 0.00
- 2: C1-O2-C3-O4 2°; O2-C3-C5-C6 68°; C3-C5-C6-C7 52°; C5-C6-C9-N10 -55° | 1.50
- 3: C1-O2-C3-O4 0°; O2-C3-C5-C6 -169°; C3-C5-C6-C7 -66°; C5-C6-C9-N10 -163° | 1.68
- 4: C1-O2-C3-O4 1°; O2-C3-C5-C6 103°; C3-C5-C6-C7 66°; C5-C6-C9-N10 176° | 4.45
- 5: C1-O2-C3-O4 1°; O2-C3-C5-C6 98°; C3-C5-C6-C7 -59°; C5-C6-C9-N10 57° | 5.87

## C[C@@](Cl)(CC(F)(F)F)OCCc1csnc1C#N

- 1: C1-C2-C4-C5 61°; C2-C4-C5-F6 176°; C1-C2-O9-C10 179°; C2-O9-C10-C11 -145°; O9-C10-C11-C12 63° | 0.00
- 2: C1-C2-C4-C5 65°; C2-C4-C5-F6 179°; C1-C2-O9-C10 177°; C2-O9-C10-C11 178°; O9-C10-C11-C12 -64° | 0.36
- 3: C1-C2-C4-C5 63°; C2-C4-C5-F6 -60°; C1-C2-O9-C10 51°; C2-O9-C10-C11 176°; O9-C10-C11-C12 65° | 0.39
- 4: C1-C2-C4-C5 60°; C2-C4-C5-F6 178°; C1-C2-O9-C10 50°; C2-O9-C10-C11 158°; O9-C10-C11-C12 -64° | 1.11
- 5: C1-C2-C4-C5 169°; C2-C4-C5-F6 172°; C1-C2-O9-C10 53°; C2-O9-C10-C11 152°; O9-C10-C11-C12 -66° | 2.46

## N#Cc1ccc(C/N=C/C2CC2)cc1

- 1: C5-C6-C7-N8 -20°; C6-C7-N8-C9 -125°; N8-C9-C10-C11 -145° | 0.00
- 2: C5-C6-C7-N8 -152°; C6-C7-N8-C9 125°; N8-C9-C10-C11 -146° | 0.05
- 3: C5-C6-C7-N8 -38°; C6-C7-N8-C9 -124°; N8-C9-C10-C11 27° | 1.14
- 4: C5-C6-C7-N8 42°; C6-C7-N8-C9 125°; N8-C9-C10-C11 36° | 1.15
- 5: C5-C6-C7-N8 170°; C6-C7-N8-C9 -178°; N8-C9-C10-C11 -39° | 7.81

## N#Cc1cc(OC(=O)N2CNc3ccnnc32)ccn1

- 1: C4-C5-O6-C7 34°; C5-O6-C7-O8 1°; O6-C7-N9-C10 179° | 0.00
- 2: C4-C5-O6-C7 27°; C5-O6-C7-O8 7°; O6-C7-N9-C10 -179° | 0.62
- 3: C4-C5-O6-C7 155°; C5-O6-C7-O8 0°; O6-C7-N9-C10 -177° | 0.88
- 4: C4-C5-O6-C7 -150°; C5-O6-C7-O8 2°; O6-C7-N9-C10 180° | 0.90
- 5: C4-C5-O6-C7 165°; C5-O6-C7-O8 3°; O6-C7-N9-C10 -179° | 0.97

## C/N=C/C=C\C(C)(C)C

- 1: N2-C3-C4-C5 179°; C4-C5-C6-C7 -179° | 0.00
- 2: N2-C3-C4-C5 -180°; C4-C5-C6-C7 -1° | 0.99
- 3: N2-C3-C4-C5 180°; C4-C5-C6-C7 180° | 7.98
- 4: N2-C3-C4-C5 -180°; C4-C5-C6-C7 0° | 8.96
- 5: N2-C3-C4-C5 -15°; C4-C5-C6-C7 -54° | 10.82